# Computed geometry (gas phase, Å, at the energy minimum)

## O=[N+]([O-])Cc1cccc(Br)c1, C7H6BrNO2

17
O=[N+]([O-])Cc1cccc(Br)c1
H -2.1329 0.4601 0.2985
C 1.2047 0.1921 -0.2370
H 0.0643 -0.7125 -2.4518
C -0.6099 1.2659 1.5822
O 0.1281 -2.8943 -1.3905
O -1.9249 -2.4835 -0.8121
C 0.7549 1.4198 1.8000
C -0.1648 0.0478 -0.4475
N -0.8367 -2.1596 -1.2590
H 1.1226 1.9522 2.6642
C -1.0716 0.5836 0.4637
C 1.6474 0.8792 0.8840
Br 3.5017 1.0858 1.1631
H -1.3122 1.6833 2.2891
H 1.9145 -0.2290 -0.9348
H -1.6296 -0.3734 -1.9716
C -0.6556 -0.7172 -1.6404

Rotational constants (GHz): 1.623, 0.381, 0.325

## COCCOC(=O)CBr, C5H9BrO3

18
COCCOC(=O)CBr
C -0.6172 -1.2232 0.1294
Br 3.9497 -1.5762 -0.0676
H 3.3209 0.8130 -0.3156
H -2.8260 1.2914 -0.7366
H -1.5954 2.5727 -0.7082
O -1.2648 1.0813 0.6076
C -1.7554 1.5002 -0.6520
O 0.7434 -0.9758 0.5101
H -0.7132 -1.1209 -0.9483
C 1.4784 -0.2509 -0.3412
H -2.5666 -0.5263 0.6502
C -1.5247 -0.2723 0.8818
H -0.8314 -2.2492 0.4211
H -1.2209 1.0217 -1.4737
H -1.3671 -0.4010 1.9516
H 2.8247 0.1700 1.2880
C 2.8522 -0.0026 0.2189
O 1.1134 0.1483 -1.4156

Rotational constants (GHz): 3.269, 0.432, 0.409

## O=Cc1nccs1, C4H3NOS

10
O=Cc1nccs1
C 0.8648 1.3158 -0.8321
O -2.0373 -2.1041 -0.5581
H -1.3034 -2.0155 1.3305
H 1.3263 2.0809 -1.4323
H 1.7638 1.5674 1.1324
C -1.3271 -1.6336 0.2995
N 0.3467 0.0026 0.9940
C -0.4181 -0.5012 0.0598
S -0.2946 0.2497 -1.4840
C 1.0789 1.0380 0.4904

Rotational constants (GHz): 5.167, 1.972, 1.427

## C=C[C@@H]([P@@](C)c1ccnnc1OC(F)(F)F)C(C)(C)C, C13H18F3N2OP

38
C=C[C@@H]([P@@](C)c1ccnnc1OC(F)(F)F)C(C)(C)C
C 1.8129 1.4173 -0.8476
H -2.0636 -2.4191 0.4495
C -0.6024 0.3316 -3.2270
C -1.3764 0.2969 -1.9095
N 2.3935 -0.0615 2.9682
H -1.2807 -2.3234 2.0234
C 1.4582 -0.3443 2.0964
H -2.9549 -0.8574 -2.8197
C 0.5062 1.3737 -0.5881
H 2.3456 0.5446 -1.2024
C -2.3194 -0.9046 -1.9347
C 0.9340 1.3627 4.0053
H -0.0425 -0.5938 -3.3733
H 0.7864 2.0616 4.8163
C 3.0068 -1.7755 0.9949
N 2.1348 0.8136 3.9490
H 0.2961 -0.6993 -0.9764
O 1.7577 -1.2367 1.0951
H -1.7641 -1.8434 -1.9680
H -1.2934 0.4446 -4.0635
C 0.1515 0.1799 2.0757
H -1.0574 1.5497 3.1865
C -2.2048 1.5742 -1.7785
H 0.1017 1.1621 -3.2501
H -2.7121 1.6221 -0.8143
H -2.9761 -0.9178 -1.0627
H -1.5861 2.4644 -1.8887
F 2.9724 -2.5522 -0.0812
F 3.9464 -0.8643 0.8145
H 2.3822 2.3251 -0.7079
C -0.0898 1.0749 3.0950
P -1.2028 -0.1953 0.8898
H -0.2916 -2.4757 0.5578
H 0.0141 2.2717 -0.2277
H -2.9640 1.6002 -2.5610
C -0.3494 0.1533 -0.7466
C -1.1934 -2.0348 0.9761
F 3.3245 -2.5250 2.0352

Rotational constants (GHz): 0.449, 0.244, 0.204